**Calculated bond strengths (isolated molecules, 298.15 K, machine-learned potential, ±0.6 kcal/mol)**

**CCCNS(=O)(=O)c1cccc(CC)c1**

| bond | radicals formed | bond dissociation enthalpy (kcal/mol) |
| --- | --- | --- |
| C-H | CCCNS(=O)(=O)c1[c]ccc(CC)c1 + [H] | 114.5 |
| C-H | CCCNS(=O)(=O)c1[c]c(CC)ccc1 + [H] | 114.0 |
| C-H | CCCNS(=O)(=O)c1c[c]cc(CC)c1 + [H] | 112.9 |
| C-H | CCCNS(=O)(=O)c1cc[c]c(CC)c1 + [H] | 112.9 |
| C-C | CCCNS(=O)(=O)c1c[c]ccc1 + [CH2]C | 103.1 |
| C-H | [CH2]Cc1cccc(S(=O)(=O)NCCC)c1 + [H] | 102.3 |
| C-H | [CH2]CCNS(=O)(=O)c1cccc(CC)c1 + [H] | 101.7 |
| N-H | CCC[N]S(=O)(=O)c1cccc(CC)c1 + [H] | 100.6 |
| C-H | C[CH]CNS(=O)(=O)c1cccc(CC)c1 + [H] | 99.2 |
| C-H | CC[CH]NS(=O)(=O)c1cccc(CC)c1 + [H] | 94.7 |
| C-C | [CH3] + [CH2]CNS(=O)(=O)c1cccc(CC)c1 | 90.3 |
| C-N | [CH2]CC + CCc1cccc(S([NH])(=O)=O)c1 | 89.9 |
| C-H | C[CH]c1cccc(S(=O)(=O)NCCC)c1 + [H] | 87.5 |
| C-S | CCCN[S](=O)=O + CCc1c[c]ccc1 | 85.5 |
| C-C | [CH2]C + [CH2]NS(=O)(=O)c1cccc(CC)c1 | 84.8 |
| C-C | [CH2]c1cccc(S(=O)(=O)NCCC)c1 + [CH3] | 78.7 |
| N-S | CCC[NH] + CCc1cccc([S](=O)=O)c1 | 74.3 |

**CCCNS(=O)(=O)c1cccc(CN)c1**

| bond | radicals formed | bond dissociation enthalpy (kcal/mol) |
| --- | --- | --- |
| C-H | CCCNS(=O)(=O)c1[c]ccc(CN)c1 + [H] | 114.4 |
| C-H | CCCNS(=O)(=O)c1[c]c(CN)ccc1 + [H] | 114.0 |
| C-H | CCCNS(=O)(=O)c1cc[c]c(CN)c1 + [H] | 112.9 |
| C-H | CCCNS(=O)(=O)c1c[c]cc(CN)c1 + [H] | 112.8 |
| N-H | CCC[N]S(=O)(=O)c1cccc(CN)c1 + [H] | 102.2 |
| C-H | [CH2]CCNS(=O)(=O)c1cccc(CN)c1 + [H] | 101.6 |
| N-H | CCCNS(=O)(=O)c1cccc(C[NH])c1 + [H] | 101.2 |
| C-H | C[CH]CNS(=O)(=O)c1cccc(CN)c1 + [H] | 99.2 |
| C-C | CCCNS(=O)(=O)c1c[c]ccc1 + [CH2]N | 96.1 |
| C-H | CC[CH]NS(=O)(=O)c1cccc(CN)c1 + [H] | 94.7 |
| C-C | [CH3] + [CH2]CNS(=O)(=O)c1cccc(CN)c1 | 90.4 |
| C-N | [CH2]CC + [NH]S(=O)(=O)c1cccc(CN)c1 | 90.3 |
| C-S | CCCN[S](=O)=O + NCc1c[c]ccc1 | 85.5 |
| C-C | [CH2]C + [CH2]NS(=O)(=O)c1cccc(CN)c1 | 84.8 |
| C-H | CCCNS(=O)(=O)c1cccc([CH]N)c1 + [H] | 79.9 |
| C-N | [CH2]c1cccc(S(=O)(=O)NCCC)c1 + [NH2] | 74.3 |
| N-S | CCC[NH] + NCc1cccc([S](=O)=O)c1 | 74.2 |